# Computed geometry of CCO[C@]1(C)CC[C@H](CCl)OC1, C9H17ClO2 (isolated molecules, Å, at the energy minimum)

29
C9H17ClO2
H 0.86 2.88 -0.10
H -1.03 -3.55 2.09
C -1.44 2.45 -1.52
H 1.87 1.68 -0.87
H -0.66 -1.35 -1.90
H 2.34 -1.09 0.27
H -0.41 -2.95 3.63
H -2.05 2.32 -2.41
H 1.48 -2.17 -0.85
C -0.82 -2.66 2.67
H -1.76 -2.13 2.84
C 0.28 -0.53 -0.14
Cl -1.34 4.20 -1.19
H 0.36 -0.87 2.52
O -0.46 -1.42 0.70
C -0.63 -0.41 -1.37
H 2.03 -0.58 -1.39
C 1.62 -1.13 -0.55
C 0.43 0.85 0.49
C -0.05 1.87 -1.76
H -1.64 -0.18 -1.02
O -0.16 0.56 -2.30
C 0.86 1.89 -0.54
H 0.41 2.45 -2.56
H 1.15 0.82 1.31
H -1.94 2.00 -0.67
C 0.15 -1.77 1.93
H -0.54 1.12 0.93
H 1.09 -2.29 1.76

Rotational constants (GHz): 1.540, 0.392, 0.362